Proton affinities (calculated, gas phase, 298.15 K, ±2 kJ/mol)

**CC(C)C1CS1**

ion formed: atom | proton affinity (kJ/mol)
- CC(C)C1C[SH+]1: S | 836

**CS(=O)N1C(=O)CC(=O)NC1=O**

- CS(=O)N1C(=O)CC(=O)NC1=[OH+]: O | 852
- CS(=[OH+])N1C(=O)CC(=O)NC1=O: O | 850
- CS(=O)N1C(=O)NC(=O)CC1=[OH+]: O | 846
- CS(=O)N1C(=O)CC(=[OH+])NC1=O: O | 797

**N#CC1CCC1c1ccc(N)cc1**

- N#CC1CCC1c1ccc([NH3+])cc1: N | 880
- [NH+]#CC1CCC1c1ccc(N)cc1: N | 833

**CSC1C=N1**

- C[SH+]C1C=N1: S | 815